# Geometry of C=C(CO/C=C/CO)C(F)F, C7H10F2O2, calculated (isolated molecules, Å, at the energy minimum)

Rotational constants (GHz): 1.733, 0.554, 0.493

21
C=C(CO/C=C/CO)C(F)F
C -1.467 -2.485 0.368
H 2.065 -0.227 -0.865
H -1.185 -0.321 0.075
H -0.381 1.290 1.300
H -2.116 -3.507 -1.164
C 0.243 2.688 -0.952
F -1.114 2.592 -0.841
C -0.750 -1.193 0.544
C 0.893 1.458 -0.415
H -2.492 -2.400 0.738
H 1.224 1.939 1.633
H 1.721 0.932 -2.269
C 0.403 -1.142 1.211
H 0.486 2.879 -1.996
H 0.852 -2.029 1.637
F 0.606 3.779 -0.220
C 1.603 0.680 -1.224
C 0.680 1.198 1.052
H -0.965 -3.272 0.938
O 1.175 -0.057 1.473
O -1.481 -2.802 -1.023